## Bond strengths (computed, isolated molecules, 298.15 K, from a machine-learned potential, ±2 kJ/mol)

### O=C(O)c1cccc(NCS)c1

bond	radicals formed	bond dissociation enthalpy (kJ/mol)
C-S	[CH2]Nc1cccc(C(=O)O)c1 + sulfanyl radical ([SH])	281
C-N	[NH]c1cccc(C(=O)O)c1 + [CH2]S	290
S-H	O=C(O)c1cccc(NC[S])c1 + hydrogen atom ([H])	368
C-H	O=C(O)c1cccc(N[CH]S)c1 + hydrogen atom ([H])	374
N-H	O=C(O)c1cccc([N]CS)c1 + hydrogen atom ([H])	380
C-N	O=C(O)c1c[c]ccc1 + [NH]CS	425
C-C	O=[C]O + SCNc1c[c]ccc1	448
O-H	[O]C(=O)c1cccc(NCS)c1 + hydrogen atom ([H])	458
C-O	O=[C]c1cccc(NCS)c1 + hydroxyl radical ([OH])	459
C-H	O=C(O)c1cc[c]c(NCS)c1 + hydrogen atom ([H])	471
C-H	O=C(O)c1c[c]cc(NCS)c1 + hydrogen atom ([H])	472
C-H	O=C(O)c1[c]c(NCS)ccc1 + hydrogen atom ([H])	474
C-H	O=C(O)c1[c]ccc(NCS)c1 + hydrogen atom ([H])	481

### O=CCNc1cccc(Br)c1

bond	radicals formed	bond dissociation enthalpy (kJ/mol)
C-N	[CH2]C=O + [NH]c1cccc(Br)c1	283
C-H	O=C[CH]Nc1cccc(Br)c1 + hydrogen atom ([H])	314
C-C	formyl radical ([CH]=O) + [CH2]Nc1cccc(Br)c1	316
C-Br	O=CCNc1c[c]ccc1 + bromine atom ([Br])	345
N-H	O=CC[N]c1cccc(Br)c1 + hydrogen atom ([H])	380
C-H	O=[C]CNc1cccc(Br)c1 + hydrogen atom ([H])	383
C-N	[NH]CC=O + Brc1c[c]ccc1	426
C-H	O=CCNc1c[c]cc(Br)c1 + hydrogen atom ([H])	471
C-H	O=CCNc1[c]ccc(Br)c1 + hydrogen atom ([H])	475
C-H	O=CCNc1[c]c(Br)ccc1 + hydrogen atom ([H])	477
C-H	O=CCNc1cc[c]c(Br)c1 + hydrogen atom ([H])	482

### O=CCNc1cccc(C(=O)O)c1

bond	radicals formed	bond dissociation enthalpy (kJ/mol)
C-N	[CH2]C=O + [NH]c1cccc(C(=O)O)c1	284
C-H	O=C[CH]Nc1cccc(C(=O)O)c1 + hydrogen atom ([H])	312
C-C	formyl radical ([CH]=O) + [CH2]Nc1cccc(C(=O)O)c1	314
N-H	O=CC[N]c1cccc(C(=O)O)c1 + hydrogen atom ([H])	380
C-H	O=[C]CNc1cccc(C(=O)O)c1 + hydrogen atom ([H])	381
C-N	[NH]CC=O + O=C(O)c1c[c]ccc1	426
C-C	O=CCNc1c[c]ccc1 + O=[C]O	447
O-H	[O]C(=O)c1cccc(NCC=O)c1 + hydrogen atom ([H])	456
C-O	O=[C]c1cccc(NCC=O)c1 + hydroxyl radical ([OH])	456
C-H	O=CCNc1c[c]cc(C(=O)O)c1 + hydrogen atom ([H])	470
C-H	O=CCNc1[c]ccc(C(=O)O)c1 + hydrogen atom ([H])	473
C-H	O=CCNc1[c]c(C(=O)O)ccc1 + hydrogen atom ([H])	476
C-H	O=CCNc1cc[c]c(C(=O)O)c1 + hydrogen atom ([H])	479

### O=CCNc1cccc(C(F)(F)F)c1

bond	radicals formed	bond dissociation enthalpy (kJ/mol)
C-N	[CH2]C=O + [NH]c1cccc(C(F)(F)F)c1	286
C-H	O=C[CH]Nc1cccc(C(F)(F)F)c1 + hydrogen atom ([H])	315
C-C	formyl radical ([CH]=O) + [CH2]Nc1cccc(C(F)(F)F)c1	316
N-H	O=CC[N]c1cccc(C(F)(F)F)c1 + hydrogen atom ([H])	382
C-H	O=[C]CNc1cccc(C(F)(F)F)c1 + hydrogen atom ([H])	384
C-N	[NH]CC=O + FC(F)(F)c1c[c]ccc1	429
C-C	O=CCNc1c[c]ccc1 + F[C](F)F	464
C-H	O=CCNc1c[c]cc(C(F)(F)F)c1 + hydrogen atom ([H])	473
C-H	O=CCNc1[c]ccc(C(F)(F)F)c1 + hydrogen atom ([H])	474
C-H	O=CCNc1[c]c(C(F)(F)F)ccc1 + hydrogen atom ([H])	477
C-H	O=CCNc1cc[c]c(C(F)(F)F)c1 + hydrogen atom ([H])	483
C-F	O=CCNc1cccc([C](F)F)c1 + fluorine atom ([F])	500